Computed reaction enthalpies from bond strengths (gas phase, 298.15 K, bond dissociation enthalpies in kcal/mol, from a machine-learned potential, ±0.5 kcal/mol)

OCc1coc(Cl)n1 + N → Nc1coc(Cl)n1 + CO: ΔH 8.2 kcal/mol
  broken: C-C in OCc1coc(Cl)n1 107.8, N-H in N 107.2
  formed: C-N in Nc1coc(Cl)n1 110.8, C-H in CO 96.0

OCc1coc(F)n1 + ClCl → OC(Cl)c1coc(F)n1 + Cl: ΔH -31.7 kcal/mol
  broken: C-H in OCc1coc(F)n1 82.6, Cl-Cl in ClCl 57.8
  formed: C-Cl in OC(Cl)c1coc(F)n1 69.1, H-Cl in Cl 103.0